# Computed conformers (gas phase, atoms numbered as in the SMILES, hydrogens last, from a machine-learned potential, ±0.1 kcal/mol)

## C=C[C@@H](COC(F)(F)F)c1nnc(OC(F)(F)F)nc1C

conformer,shape,relative energy (kcal/mol)
1,C1-C2-C3-C4 110°; C2-C3-C4-O5 179°; C3-C4-O5-C6 102°; C4-O5-C6-F7 64°; C2-C3-C10-N11 -56°,0.00
2,C1-C2-C3-C4 114°; C2-C3-C4-O5 174°; C3-C4-O5-C6 74°; C4-O5-C6-F7 169°; C2-C3-C10-N11 -77°,0.25
3,C1-C2-C3-C4 115°; C2-C3-C4-O5 -68°; C3-C4-O5-C6 173°; C4-O5-C6-F7 59°; C2-C3-C10-N11 -96°,0.40
4,C1-C2-C3-C4 116°; C2-C3-C4-O5 -64°; C3-C4-O5-C6 -100°; C4-O5-C6-F7 56°; C2-C3-C10-N11 -95°,0.83
5,C1-C2-C3-C4 -1°; C2-C3-C4-O5 -175°; C3-C4-O5-C6 -172°; C4-O5-C6-F7 -178°; C2-C3-C10-N11 -53°,1.36

## C=C[C@@H](Cc1cccnn1)Cc1cccnc1/C=N\O

conformer,shape,relative energy (kcal/mol)
1,C1-C2-C3-C4 126°; C2-C3-C4-C5 -169°; C3-C4-C5-C6 78°; C2-C3-C11-C12 76°; C3-C11-C12-C13 -101°; hydrogen bond O20-H···N16 1.72 Å,0.00
2,C1-C2-C3-C4 127°; C2-C3-C4-C5 -59°; C3-C4-C5-C6 -74°; C2-C3-C11-C12 67°; C3-C11-C12-C13 -103°; hydrogen bond O20-H···N16 1.72 Å,1.43
3,C1-C2-C3-C4 100°; C2-C3-C4-C5 -64°; C3-C4-C5-C6 115°; C2-C3-C11-C12 65°; C3-C11-C12-C13 12°; hydrogen bond O20-H···N16 1.71 Å,2.92